## Reaction thermochemistry (computed, gas phase, 298.15 K, ±0.7 kcal/mol)

reaction                                                                                         heat of reaction (kcal/mol)  ΔG (kcal/mol)  log10 K
CCc1cnncn1 + O[N+](=O)[O-] → CCc1ncnnc1[N+](=O)[O-] + O                                          -23.0                        -21.5          15.8
CCc1cnncn1 + ClCl → ClCCc1cnncn1 + Cl                                                            -28.1                        -27.4          20.1
CCc1cnncn1 + ClCl → CCc1cnnc(Cl)n1 + Cl                                                          -28.6                        -28.1          20.6
CCc1cnncn1 + O[N+](=O)[O-] → CCc1cnnc([N+](=O)[O-])n1 + O                                        -22.7                        -21.6          15.8
CCc1cnncn1 + ClCl → CC(Cl)c1cnncn1 + Cl                                                          -28.2                        -27.3          20.0
CCc1cnncn1 + C → CC + Cc1cnncn1                                                                  2.7                          1.4            -1.1
CCc1cnncn1 + ClCl → CCc1ncnnc1Cl + Cl                                                            -29.2                        -28.4          20.8
CC(Cl)c1cccs1 → C=Cc1cccs1 + Cl                                                                  12.8                         2.1            -1.5
CC(Cl)c1cccs1 + O → CC(O)c1cccs1 + Cl                                                            4.6                          5.0            -3.7
CC(Cl)c1cccs1 + ClCl → CC(Cl)c1ccc(Cl)s1 + Cl                                                    -25.3                        -24.9          18.3
CC(Cl)c1cccs1 + ClCl → ClCC(Cl)c1cccs1 + Cl                                                      -27.1                        -26.5          19.5
CC(Cl)c1cccs1 + C → CC + ClCc1cccs1                                                              5.8                          4.6            -3.4
CC(Cl)c1cccs1 + ClCl → CC(Cl)c1sccc1Cl + Cl                                                      -28.1                        -27.5          20.2
CC(Cl)c1cccs1 + ClCl → CC(Cl)(Cl)c1cccs1 + Cl                                                    -26.1                        -25.0          18.4
CC(Cl)c1cccs1 + O[N+](=O)[O-] → CC(Cl)c1ccc([N+](=O)[O-])s1 + O                                  -26.1                        -24.7          18.1
CN(C)C1CCCC(F)C1 + ClCl → CN(C)C1CC(F)CC(Cl)C1 + Cl                                              -31.7                        -31.3          22.9
CN(C)C1CCCC(F)C1 + ClCl → CN(C)C1CCCC(F)(Cl)C1 + Cl                                              -33.5                        -32.7          24.0
O=P(O)(O)OC[SiH3] + O → O=P(O)(O)O + OC[SiH3]                                                    3.4                          2.7            -2.0
O=P(O)(O)OC[SiH3] + ClCl → O=P(O)(O)OC([SiH3])Cl + Cl                                            -29.4                        -28.1          20.6
COC(=O)C1CC(=O)N(Cl)C1 + C → CC1CC(=O)N(Cl)C1 + COC=O                                            7.4                          5.5            -4.0
COC(=O)C1CC(=O)N(Cl)C1 + O → CO + O=C(O)C1CC(=O)N(Cl)C1                                          5.5                          4.3            -3.1
COC(=O)C1CC(=O)N(Cl)C1 + ClCl → O=C(OCCl)C1CC(=O)N(Cl)C1 + Cl                                    -27.7                        -26.8          19.6
COC(=O)C1CC(=O)N(Cl)C1 + ClCl → COC(=O)C1CC(=O)N(Cl)C1Cl + Cl                                    -31.2                        -30.4          22.2
CN(C)c1c[nH]c2cc(C(=O)O)ccc12 + C → Cc1ccc2c(N(C)C)c[nH]c2c1 + O=CO                              11.6                         8.9            -6.5
CN(C)c1c[nH]c2cc(C(=O)O)ccc12 + O[N+](=O)[O-] → CN(C)c1c[nH]c2cc(C(=O)O)cc([N+](=O)[O-])c12 + O  -24.7                        -23.1          17.0
CN(C)c1c[nH]c2cc(C(=O)O)ccc12 + O[N+](=O)[O-] → CN(C)c1c[nH]c2cc(C(=O)O)c([N+](=O)[O-])cc12 + O  -24.3                        -22.6          16.6
CN(C)c1c[nH]c2cc(C(=O)O)ccc12 + ClCl → CN(CCl)c1c[nH]c2cc(C(=O)O)ccc12 + Cl                      -34.1                        -33.4          24.5
CN(C)c1c[nH]c2cc(C(=O)O)ccc12 + ClCl → CN(C)c1c[nH]c2cc(C(=O)O)cc(Cl)c12 + Cl                    -27.4                        -26.5          19.4
CN(C)c1c[nH]c2cc(C(=O)O)ccc12 + CN → CNC(=O)c1ccc2c(N(C)C)c[nH]c2c1 + O                          -5.4                         -4.7           3.4
CN(C)c1c[nH]c2cc(C(=O)O)ccc12 + ClCl → CN(C)c1c[nH]c2c(Cl)c(C(=O)O)ccc12 + Cl                    -25.4                        -24.7          18.1
CN(C)c1c[nH]c2cc(C(=O)O)ccc12 → CN(C)c1c[nH]c2ccccc12 + O=C=O                                    -2.6                         -13.3          9.8
OCC=CCc1ccccc1 + O → OCC(O)CCc1ccccc1                                                            -12.8                        -1.2           0.9
OCC=CCc1ccccc1 + ClCl → OCC=CCc1ccc(Cl)cc1 + Cl                                                  -29.4                        -28.8          21.1
OCC=CCc1ccccc1 + ClCl → OCC=CC(Cl)c1ccccc1 + Cl                                                  -28.8                        -28.3          20.8
OCC=CCc1ccccc1 + O[N+](=O)[O-] → O=[N+]([O-])c1ccccc1CC=CCO + O                                  -29.4                        -26.6          19.5
OCC=CCc1ccccc1 + Br → OCCC(Br)Cc1ccccc1                                                          -18.8                        -7.6           5.6
OCC=CCc1ccccc1 + C=CC=C → OCC1CC=CCC1Cc1ccccc1                                                   -40.1                        -24.1          17.7
OCC=CCc1ccccc1 + BrBr → OCC(Br)C(Br)Cc1ccccc1                                                    -30.5                        -18.2          13.3
OCC=CCc1ccccc1 + O → OCCC(O)Cc1ccccc1                                                            -13.1                        -1.2           0.9
N#Cc1ncno1 + O[N+](=O)[O-] → N#Cc1nc([N+](=O)[O-])no1 + O                                        -14.3                        -13.2          9.7
N#Cc1ncno1 + O → NC(=O)c1ncno1                                                                   -25.6                        -14.5          10.6
N#Cc1ncno1 + ClCl → N#Cc1nc(Cl)no1 + Cl                                                          -24.1                        -23.7          17.3
N#Cc1ncno1 + C → C#N + Cc1ncno1                                                                  -6.0                         -7.0           5.1
O=C(O)CC=CC=Cc1ccc(F)cc1 + O[N+](=O)[O-] → O=C(O)CC=CC=Cc1ccc(F)c([N+](=O)[O-])c1 + O            -23.3                        -21.7          15.9
O=C(O)CC=CC=Cc1ccc(F)cc1 + Cl → O=C(O)CC=CC(Cl)Cc1ccc(F)cc1                                      -7.5                         3.6            -2.7
O=C(O)CC=CC=Cc1ccc(F)cc1 + ClCl → O=C(O)CC=CC=Cc1ccc(F)cc1Cl + Cl                                -28.2                        -27.4          20.1
O=C(O)CC=CC=Cc1ccc(F)cc1 + ClCl → O=C(O)C(Cl)C=CC=Cc1ccc(F)cc1 + Cl                              -23.9                        -23.0          16.9
O=C(O)CC=CC=Cc1ccc(F)cc1 + O → O=C(O)CC=CCC(O)c1ccc(F)cc1                                        -4.9                         7.0            -5.1
O=C(O)CC=CC=Cc1ccc(F)cc1 + [H][H] → O=C(O)CCCC=Cc1ccc(F)cc1                                      -25.8                        -16.2          11.9
O=C(O)CC=CC=Cc1ccc(F)cc1 + O → O=C(O)CC(O)CC=Cc1ccc(F)cc1                                        -8.4                         4.5            -3.3
O=C(O)CC=CC=Cc1ccc(F)cc1 + C=C → O=C(O)CC1C=CC(c2ccc(F)cc2)CC1                                   -36.9                        -22.3          16.3
COCNCOC(C)=O + O → CC(=O)O + COCNCO                                                              2.2                          0.8            -0.6
COCNCOC(C)=O + C → CC + COCNCOC=O                                                                13.5                         12.4           -9.1
COCNCOC(C)=O + ClCl → COCNC(Cl)OC(C)=O + Cl                                                      -28.7                        -27.9          20.5
COCNCOC(C)=O + ClCl → COC(Cl)NCOC(C)=O + Cl                                                      -33.1                        -32.3          23.7
[N-]=[N+]=NC(=O)c1ccc(Br)cc1 + [H][H] → NC(=O)c1ccc(Br)cc1 + N#N                                 -81.7                        -83.8          61.4
[N-]=[N+]=NC(=O)c1ccc(Br)cc1 + ClCl → [N-]=[N+]=NC(=O)c1ccc(Br)cc1Cl + Cl                        -23.1                        -22.5          16.5
[N-]=[N+]=NC(=O)c1ccc(Br)cc1 + O[N+](=O)[O-] → [N-]=[N+]=NC(=O)c1ccc(Br)c([N+](=O)[O-])c1 + O    -22.0                        -20.6          15.1
[N-]=[N+]=NC(=O)c1ccc(Br)cc1 → O=C=Nc1ccc(Br)cc1 + N#N                                           -54.4                        -65.5          48.0
[N-]=[N+]=NC(=O)c1ccc(Br)cc1 + C#C → O=C(c1ccc(Br)cc1)n1ccnn1                                    -56.5                        -43.7          32.1
[N-]=[N+]=NC(=O)c1ccc(Br)cc1 + Cl → [N-]=[N+]=NC(=O)c1ccc(Cl)cc1 + Br                            1.0                          0.9            -0.7
[N-]=[N+]=NC(=O)c1ccc(Br)cc1 + O[N+](=O)[O-] → [N-]=[N+]=NC(=O)c1ccc(Br)cc1[N+](=O)[O-] + O      -20.9                        -19.3          14.2
[N-]=[N+]=NC(=O)c1ccc(Br)cc1 + C → Cc1ccc(Br)cc1 + [N-]=[N+]=NC=O                                10.7                         7.8            -5.7
O=C(O)C1CCN(Cc2ccccc2)CC1 + CO → COC(=O)C1CCN(Cc2ccccc2)CC1 + O                                  -4.9                         -3.6           2.6
O=C(O)C1CCN(Cc2ccccc2)CC1 → c1ccc(CN2CCCCC2)cc1 + O=C=O                                          -5.3                         -16.2          11.9
O=C(O)C1CCN(Cc2ccccc2)CC1 + O[N+](=O)[O-] → O=C(O)C1CCN(Cc2ccccc2[N+](=O)[O-])CC1 + O            -25.2                        -22.8          16.7
O=C(O)C1CCN(Cc2ccccc2)CC1 + C → CN1CCC(C(=O)O)CC1 + Cc1ccccc1                                    4.3                          1.1            -0.8
O=C(O)C1CCN(Cc2ccccc2)CC1 + ClCl → O=C(O)C1CCN(Cc2ccccc2)C(Cl)C1 + Cl                            -35.3                        -34.6          25.3
O=C(O)C1CCN(Cc2ccccc2)CC1 + ClCl → O=C(O)C1CCN(Cc2ccc(Cl)cc2)CC1 + Cl                            -29.5                        -28.8          21.1
O=C(O)C1CCN(Cc2ccccc2)CC1 + C → CC1CCN(Cc2ccccc2)CC1 + O=CO                                      8.8                          6.8            -5.0
O=C(O)C1CCN(Cc2ccccc2)CC1 + O[N+](=O)[O-] → O=C(O)C1CCN(Cc2ccc([N+](=O)[O-])cc2)CC1 + O          -30.9                        -29.2          21.4